Computed enthalpies of homolysis (isolated molecules, 298.15 K, machine-learned potential, ±2 kJ/mol):

CCCCCCCOC(C)=O

bond	radicals formed	enthalpy of homolysis (kJ/mol)
C-H	[CH2]CCCCCCOC(C)=O + hydrogen atom ([H])	423
C-O	CCCCCCC[O] + acetyl radical (C[C]=O)	418
C-H	CCCCC[CH]COC(C)=O + hydrogen atom ([H])	417
C-H	CCC[CH]CCCOC(C)=O + hydrogen atom ([H])	414
C-H	CCCC[CH]CCOC(C)=O + hydrogen atom ([H])	414
C-H	[CH2]C(=O)OCCCCCCC + hydrogen atom ([H])	412
C-H	CC[CH]CCCCOC(C)=O + hydrogen atom ([H])	412
C-H	C[CH]CCCCCOC(C)=O + hydrogen atom ([H])	410
C-H	CCCCCC[CH]OC(C)=O + hydrogen atom ([H])	410
C-C	CCCCCCCO[C]=O + methyl radical ([CH3])	390
C-C	[CH2]CCCC + [CH2]COC(C)=O	375
C-C	methyl radical ([CH3]) + [CH2]CCCCCOC(C)=O	373
C-O	[CH2]CCCCCC + CC([O])=O	372
C-C	[CH2]CCCCC + [CH2]OC(C)=O	372
C-C	[CH2]CCC + [CH2]CCOC(C)=O	370
C-C	[CH2]CC + [CH2]CCCOC(C)=O	369
C-C	ethyl radical ([CH2]C) + [CH2]CCCCOC(C)=O	368

CCCCCCCS

bond	radicals formed	enthalpy of homolysis (kJ/mol)
C-H	[CH2]CCCCCCS + hydrogen atom ([H])	424
C-H	CCCC[CH]CCS + hydrogen atom ([H])	415
C-H	CC[CH]CCCCS + hydrogen atom ([H])	415
C-H	CCC[CH]CCCS + hydrogen atom ([H])	413
C-H	C[CH]CCCCCS + hydrogen atom ([H])	413
C-H	CCCCC[CH]CS + hydrogen atom ([H])	411
C-H	CCCCCC[CH]S + hydrogen atom ([H])	392
C-C	methyl radical ([CH3]) + [CH2]CCCCCS	374
C-C	[CH2]CC + [CH2]CCCS	371
C-C	[CH2]CCC + [CH2]CCS	370
C-C	ethyl radical ([CH2]C) + [CH2]CCCCS	369
C-C	[CH2]CCCC + [CH2]CS	368
S-H	CCCCCCC[S] + hydrogen atom ([H])	362
C-C	[CH2]CCCCC + [CH2]S	347
C-S	[CH2]CCCCCC + sulfanyl radical ([SH])	313

CN(C)CCCCCBr

bond	radicals formed	enthalpy of homolysis (kJ/mol)
C-H	CN(C)CC[CH]CCBr + hydrogen atom ([H])	415
C-H	CN(C)CCCC[CH]Br + hydrogen atom ([H])	414
C-H	CN(C)C[CH]CCCBr + hydrogen atom ([H])	411
C-H	CN(C)CCC[CH]CBr + hydrogen atom ([H])	399
C-H	[CH2]N(C)CCCCCBr + hydrogen atom ([H])	387
C-H	CN(C)[CH]CCCCBr + hydrogen atom ([H])	385
C-C	[CH2]CCCN(C)C + [CH2]Br	377
C-C	[CH2]CN(C)C + [CH2]CCBr	373
C-C	[CH2]CCN(C)C + [CH2]CBr	365
C-C	[CH2]N(C)C + [CH2]CCCBr	338
C-N	C[N]C + [CH2]CCCCBr	332
C-N	methyl radical ([CH3]) + C[N]CCCCCBr	325
C-Br	[CH2]CCCCN(C)C + bromine atom ([Br])	300

CN(C)CCCCCC#N

bond	radicals formed	enthalpy of homolysis (kJ/mol)
C-C	[CH2]CCCCN(C)C + [C]#N	510
C-H	CN(C)CC[CH]CCC#N + hydrogen atom ([H])	417
C-H	CN(C)CCC[CH]CC#N + hydrogen atom ([H])	415
C-H	CN(C)C[CH]CCCC#N + hydrogen atom ([H])	411
C-H	[CH2]N(C)CCCCCC#N + hydrogen atom ([H])	391
C-H	CN(C)CCCC[CH]C#N + hydrogen atom ([H])	388
C-H	CN(C)[CH]CCCCC#N + hydrogen atom ([H])	386
C-C	[CH2]CCN(C)C + [CH2]CC#N	381
C-C	[CH2]CN(C)C + [CH2]CCC#N	374
C-C	[CH2]CCCN(C)C + [CH2]C#N	351
C-C	[CH2]N(C)C + [CH2]CCCC#N	339
C-N	C[N]C + [CH2]CCCCC#N	333
C-N	methyl radical ([CH3]) + C[N]CCCCCC#N	327

CN(C)CCCCCC(=O)O

bond	radicals formed	enthalpy of homolysis (kJ/mol)
O-H	CN(C)CCCCCC([O])=O + hydrogen atom ([H])	460
C-O	CN(C)CCCCC[C]=O + hydroxyl radical ([OH])	459
C-H	CN(C)C[CH]CCCC(=O)O + hydrogen atom ([H])	410
C-H	CN(C)CCC[CH]CC(=O)O + hydrogen atom ([H])	404
C-H	CN(C)CC[CH]CCC(=O)O + hydrogen atom ([H])	401
C-H	CN(C)CCCC[CH]C(=O)O + hydrogen atom ([H])	393
C-C	[CH2]CCCCN(C)C + O=[C]O	393
C-H	[CH2]N(C)CCCCCC(=O)O + hydrogen atom ([H])	390
C-H	CN(C)[CH]CCCCC(=O)O + hydrogen atom ([H])	388
C-C	[CH2]CCN(C)C + [CH2]CC(=O)O	375
C-C	[CH2]CN(C)C + [CH2]CCC(=O)O	374
C-C	[CH2]CCCN(C)C + [CH2]C(=O)O	362
C-C	[CH2]N(C)C + [CH2]CCCC(=O)O	340
C-N	C[N]C + [CH2]CCCCC(=O)O	333
C-N	methyl radical ([CH3]) + C[N]CCCCCC(=O)O	330

CN(C)CCCCCC(N)=O

bond	radicals formed	enthalpy of homolysis (kJ/mol)
N-H	CN(C)CCCCCC([NH])=O + hydrogen atom ([H])	469
C-N	CN(C)CCCCC[C]=O + amino radical ([NH2])	421
C-H	CN(C)C[CH]CCCC(N)=O + hydrogen atom ([H])	410
C-H	CN(C)CC[CH]CCC(N)=O + hydrogen atom ([H])	409
C-H	CN(C)CCC[CH]CC(N)=O + hydrogen atom ([H])	405
C-H	CN(C)CCCC[CH]C(N)=O + hydrogen atom ([H])	394
C-H	[CH2]N(C)CCCCCC(N)=O + hydrogen atom ([H])	394
C-H	CN(C)[CH]CCCCC(N)=O + hydrogen atom ([H])	390
C-C	[CH2]CCN(C)C + [CH2]CC(N)=O	384
C-C	[CH2]CN(C)C + [CH2]CCC(N)=O	383
C-C	[CH2]CCCCN(C)C + N[C]=O	377
C-C	[CH2]CCCN(C)C + [CH2]C(N)=O	371
C-C	[CH2]N(C)C + [CH2]CCCC(N)=O	349
C-N	C[N]C + [CH2]CCCCC(N)=O	342
C-N	methyl radical ([CH3]) + C[N]CCCCCC(N)=O	334

CN(C)CCCCCC=O

bond	radicals formed	enthalpy of homolysis (kJ/mol)
C-H	CN(C)CC[CH]CCC=O + hydrogen atom ([H])	412
C-H	CN(C)C[CH]CCCC=O + hydrogen atom ([H])	411
C-H	CN(C)CCC[CH]CC=O + hydrogen atom ([H])	411
C-H	[CH2]N(C)CCCCCC=O + hydrogen atom ([H])	388
C-H	CN(C)[CH]CCCCC=O + hydrogen atom ([H])	385
C-H	CN(C)CCCC[CH]C=O + hydrogen atom ([H])	377
C-H	CN(C)CCCCC[C]=O + hydrogen atom ([H])	371
C-C	[CH2]CCN(C)C + [CH2]CC=O	370
C-C	[CH2]CN(C)C + [CH2]CCC=O	370
C-C	[CH2]CCCCN(C)C + formyl radical ([CH]=O)	350
C-C	[CH2]CCCN(C)C + [CH2]C=O	345
C-C	[CH2]N(C)C + [CH2]CCCC=O	337
C-N	C[N]C + [CH2]CCCCC=O	330
C-N	methyl radical ([CH3]) + C[N]CCCCCC=O	327

CN(C)CCCCCCN

bond	radicals formed	enthalpy of homolysis (kJ/mol)
N-H	CN(C)CCCCCC[NH] + hydrogen atom ([H])	415
C-H	CN(C)CCCC[CH]CN + hydrogen atom ([H])	414
C-H	CN(C)CC[CH]CCCN + hydrogen atom ([H])	414
C-H	CN(C)CCC[CH]CCN + hydrogen atom ([H])	412
C-H	CN(C)C[CH]CCCCN + hydrogen atom ([H])	411
C-H	CN(C)CCCCC[CH]N + hydrogen atom ([H])	391
C-H	[CH2]N(C)CCCCCCN + hydrogen atom ([H])	388
C-H	CN(C)[CH]CCCCCN + hydrogen atom ([H])	386
C-C	[CH2]CCCN(C)C + [CH2]CN	371
C-C	[CH2]CN(C)C + [CH2]CCCN	370
C-C	[CH2]CCN(C)C + [CH2]CCN	370
C-N	[CH2]CCCCCN(C)C + amino radical ([NH2])	356
C-C	[CH2]CCCCN(C)C + [CH2]N	341
C-C	[CH2]N(C)C + [CH2]CCCCN	337
C-N	C[N]C + [CH2]CCCCCN	331
C-N	methyl radical ([CH3]) + C[N]CCCCCCN	325